A distorted molecule, computed positions (Å), relaxed positions (Å), forces (eV/Å, ±0.009) and work on the way back, half of force times distance (eV). Atoms in the order of the SMILES, hydrogens last

CC(C)(C)Cc1cccc(O[N+](=O)[O-])c1

atom x y z x0 y0 z0 Fx Fy Fz work
C1 -0.074 -2.191 -1.053 -0.075 -2.210 -1.084 -0.555 -1.368 -1.726 0.040
C2 -0.272 -0.836 -1.701 -0.273 -0.835 -1.715 -0.595 0.665 -0.365 0.003
C3 -1.651 -0.268 -1.293 -1.636 -0.282 -1.309 0.264 -1.192 -1.106 0.019
C4 -0.233 -0.966 -3.258 -0.218 -0.969 -3.236 0.448 -0.586 1.161 0.017
C5 0.840 0.156 -1.253 0.858 0.128 -1.294 1.073 -1.410 -1.593 0.062
C6 0.950 0.360 0.211 0.964 0.389 0.183 -1.467 2.010 -1.204 0.036
C7 1.751 -0.396 1.000 1.772 -0.405 1.000 1.794 -1.592 0.840 0.026
C8 1.870 -0.175 2.353 1.853 -0.185 2.371 -1.153 1.033 -0.293 0.002
C9 1.096 0.872 2.889 1.120 0.839 2.959 2.498 -2.438 5.063 0.247
C10 0.291 1.617 2.162 0.328 1.627 2.143 -0.944 1.334 -3.327 0.021
O11 -0.332 2.711 2.708 -0.347 2.712 2.705 -0.524 0.191 0.405 0.003
N12 -1.713 2.395 3.096 -1.705 2.397 3.081 0.713 1.891 -0.068 0.005
O13 -2.086 1.305 2.870 -2.088 1.280 2.874 -0.672 -1.477 -0.092 0.019
O14 -2.251 3.359 3.553 -2.264 3.338 3.561 -0.169 -0.201 0.153 0.004
C15 0.221 1.417 0.760 0.242 1.423 0.776 0.515 -0.692 1.682 0.017
H16 -0.861 -2.910 -1.451 -0.849 -2.897 -1.431 0.735 0.847 0.677 0.017
H17 0.877 -2.649 -1.356 0.894 -2.632 -1.357 -0.022 0.225 0.106 0.002
H18 -0.110 -2.165 0.011 -0.132 -2.163 0.004 -0.173 0.051 0.776 -0.001
H19 -2.455 -0.938 -1.658 -2.427 -0.946 -1.662 0.369 0.343 0.243 0.003
H20 -1.725 -0.169 -0.242 -1.730 -0.195 -0.227 -0.177 -0.002 1.131 0.009
H21 -1.794 0.699 -1.727 -1.806 0.703 -1.749 -0.155 0.667 -0.369 0.006
H22 -1.011 -1.668 -3.594 -0.998 -1.643 -3.589 0.228 0.311 0.035 0.005
H23 -0.356 0.000 -3.733 -0.363 -0.001 -3.717 -0.105 0.132 -0.112 -0.001
H24 0.752 -1.375 -3.527 0.745 -1.367 -3.558 -0.293 0.101 -0.168 0.004
H25 0.677 1.091 -1.788 0.707 1.076 -1.814 -0.011 0.162 0.155 -0.003
H26 1.812 -0.273 -1.670 1.805 -0.285 -1.650 -0.991 0.558 0.587 0.006
H27 2.381 -1.171 0.573 2.352 -1.202 0.553 -0.250 0.044 -0.192 0.005
H28 2.498 -0.784 2.964 2.490 -0.808 2.981 0.257 -0.132 0.303 0.003
H29 1.163 0.995 4.044 1.162 1.036 4.020 -0.248 0.143 -2.192 0.029
H30 -0.384 2.064 0.177 -0.385 2.075 0.182 -0.391 0.382 -0.510 0.001

Sum of the work: 0.608 eV. Energy above the relaxed shape: 0.610 eV